Calculated bonds broken and formed (isolated molecules, 298.15 K, bond dissociation enthalpies in kJ/mol, machine-learned potential, ±2 kJ/mol)

NC(=O)CC(=O)NC[N+](=O)[O-] + F → NC(=O)CC(=O)F + NC[N+](=O)[O-]: ΔH 53.1 kJ/mol
  broken: C-N in NC(=O)CC(=O)NC[N+](=O)[O-] 415.3, F-H in F 570.3
  formed: C-F in NC(=O)CC(=O)F 507.6, N-H in NC[N+](=O)[O-] 424.9